Relaxed molecules: computed positions (Å); atoms in the order of the SMILES, hydrogens last

Positions:
N1 -1.210 0.502 -2.240
C2 -1.197 0.248 -0.987
C3 -2.187 0.834 -0.014
C4 -1.580 1.980 0.805
C5 -1.072 3.108 -0.068
O6 -2.162 3.565 -0.862
C7 -0.103 -0.621 -0.467
C8 0.956 -0.966 -1.310
C9 1.989 -1.772 -0.859
C10 1.972 -2.247 0.449
C11 3.094 -3.089 0.976
F12 3.892 -3.539 0.006
F13 2.641 -4.155 1.648
F14 3.866 -2.399 1.830
C15 0.926 -1.916 1.301
C16 -0.104 -1.104 0.844
H17 -1.988 1.124 -2.456
H18 -3.036 1.216 -0.578
H19 -2.566 0.066 0.662
H20 -2.340 2.370 1.481
H21 -0.750 1.618 1.414
H22 -0.688 3.914 0.561
H23 -0.258 2.755 -0.709
H24 -1.853 4.281 -1.419
H25 0.948 -0.592 -2.323
H26 2.804 -2.034 -1.517
H27 0.914 -2.291 2.314
H28 -0.910 -0.857 1.519

Bonds of each atom but hydrogen, with their lengths:
N1: C2 1.279, H17 1.019
C2: N1 1.279, C3 1.507, C7 1.491
C3: C2 1.507, C4 1.534, H18 1.088, H19 1.091
C4: C3 1.534, C5 1.514, H20 1.089, H21 1.091
C5: C4 1.514, O6 1.424, H22 1.092, H23 1.095
O6: C5 1.424, H24 0.958
C7: C2 1.491, C8 1.397, C16 1.397
C8: C7 1.397, C9 1.386, H25 1.080
C9: C8 1.386, C10 1.392, H26 1.080
C10: C9 1.392, C11 1.499, C15 1.389
C11: C10 1.499, F12 1.334, F13 1.339, F14 1.342
F12: C11 1.334
F13: C11 1.339
F14: C11 1.342
C15: C10 1.389, C16 1.389, H27 1.080
C16: C7 1.397, C15 1.389, H28 1.080

Double bond: N1=C2
Aromatic bonds: C7:C8, C7:C16, C8:C9, C9:C10, C10:C15, C15:C16

SMILES: N=C(CCCO)c1ccc(C(F)(F)F)cc1


Positions:
O1 2.836 0.055 0.690
C2 1.765 0.547 0.379
C3 1.569 1.982 0.203
C4 0.359 2.460 -0.127
Br5 0.009 4.283 -0.353
O6 -0.747 1.732 -0.331
C7 -0.646 0.368 -0.191
C8 -1.816 -0.354 -0.412
C9 -1.778 -1.729 -0.281
C10 -0.587 -2.382 0.064
C11 0.562 -1.650 0.278
C12 0.547 -0.255 0.152
H13 2.401 2.652 0.349
H14 -2.721 0.172 -0.677
H15 -2.678 -2.304 -0.448
H16 -0.573 -3.457 0.162
H17 1.498 -2.118 0.546

Bonds of each atom but hydrogen, with their lengths:
O1: C2 1.219
C2: O1 1.219, C3 1.459, C12 1.476
C3: C2 1.459, C4 1.342, H13 1.078
C4: C3 1.342, Br5 1.870, O6 1.340
Br5: C4 1.870
O6: C4 1.340, C7 1.375
C7: O6 1.375, C8 1.392, C12 1.389
C8: C7 1.392, C9 1.382, H14 1.080
C9: C8 1.382, C10 1.401, H15 1.081
C10: C9 1.401, C11 1.379, H16 1.080
C11: C10 1.379, C12 1.401, H17 1.080
C12: C2 1.476, C7 1.389, C11 1.401

Double bond: O1=C2
Aromatic bonds: C2:C3, C2:C12, C3:C4, C4:O6, O6:C7, C7:C8, C7:C12, C8:C9, C9:C10, C10:C11, C11:C12

SMILES: O=c1cc(Br)oc2ccccc12